Computed forces (±0.00018 hartree/bohr), one bond to hydrogen stretched or pressed. Atoms in the order of the SMILES, hydrogens last

| molecule | bond | relaxed length (bohr) | length (bohr) | force on H, away from its neighbour (hartree/bohr) | energy above the relaxed shape (hartree) |
| --- | --- | --- | --- | --- | --- |
| N#Cc1ccc(C(=O)CCC(=O)O)cc1 | C14–H23 | 2.041 | 1.878 | 0.0766 | 0.0057 |
| CC(=O)N/C=C/c1ccc(N)cc1 | C5–H18 | 2.039 | 2.447 | -0.0839 | 0.0208 |
| CC(C)C=C=CCB(O)O | C3–H16 | 2.057 | 1.893 | 0.0726 | 0.0055 |
| O=C(CF)OP(=O)(O)O | O8–H12 | 1.817 | 1.599 | 0.1756 | 0.0167 |